Isomers (computed, isolated molecules, 298.15 K)

C15H18N2O4 (±0.013 eV)

isomer,relative enthalpy (eV)
CO[C@H]1[C@H](C)C[C@@H]1C(=O)Nc1cc(CO)c2conc2c1,0.000
CO[C@H]1[C@H](C(=O)Nc2cc(CO)c3conc3c2)C[C@H]1C,0.012
CO[C@@H]1[C@H](C(=O)Nc2cc(CO)c3conc3c2)C[C@H]1C,0.021
CO[C@H]1[C@@H](C)C[C@H]1C(=O)Nc1cc(CO)c2conc2c1,0.040

C8H17NO (±0.009 eV)

isomer,relative enthalpy (eV)
C/N=C(/CO)CC(C)(C)C,0.000
C/N=C(\CO)CC(C)(C)C,0.230

C4H5ClFNO (±0.008 eV)

isomer,relative enthalpy (eV)
O=C1N[C@H](F)[C@H]1CCl,0.000
O=C1N[C@H](F)[C@@H]1CCl,0.020

C9H7N3O3S (±0.03 eV)

isomer,relative enthalpy (eV)
CN(C(=O)c1nnsc1C=O)c1ccoc1,0.000
O=S(=O)(c1nncc2cccnc12)[C@H]1CO1,1.209

C19H22N4O (±0.015 eV)

isomer,relative enthalpy (eV)
CN1C[C@H](/C=C/c2cccc3cnoc23)CC[C@H]1Cn1cccn1,0.000
CN1C[C@H](/C=C\c2cccc3cnoc23)CC[C@H]1Cn1cccn1,0.099
CN1C[C@H](/C=C/c2cccc3cnoc23)CC[C@@H]1Cn1cccn1,0.107
CN1C[C@H](/C=C\c2cccc3cnoc23)CC[C@@H]1Cn1cccn1,0.156

C11H20O (±0.02 eV)

isomer,relative enthalpy (eV)
CC(C)(C)[C@H]1CCC=C1CCO,0.000
COC[C@H]1CCC=C1C(C)(C)C,0.424
COCC1=CCC[C@H]1C(C)(C)C,0.481
COC/C(=C/C(C)(C)C)C1CC1,1.543

C15H14N2 (±0.012 eV)

isomer,relative enthalpy (eV)
C(=C\[C@H]1CCc2nccnc21)/c1ccccc1,0.000
C(=C/[C@H]1CCc2nccnc21)/c1ccccc1,0.031

C6H11N3O4 (±0.02 eV)

isomer,relative enthalpy (eV)
CC(=O)NCOC(=O)NCC(N)=O,0.000
CC(=O)O[C@H](N)C(=O)NCC(N)=O,0.132